# Bond lengths and angles of CC(=O)CC(=O)CCC(=O)Br (calculated, gas phase, atoms numbered as in the SMILES, hydrogens last)

bond     length (Å)
C1-C2    1.500
C2=O3    1.209
C2-C4    1.528
C4-C5    1.515
C5=O6    1.210
C5-C7    1.514
C7-C8    1.517
C8-C9    1.503
C9=O10   1.183
C9-Br11  1.956

angle        value (degrees)
C1-C2-O3     123.4
C1-C2-C4     116.1
O3-C2-C4     120.5
C2-C4-C5     108.2
C4-C5-O6     121.9
C4-C5-C7     116.2
O6-C5-C7     121.9
C5-C7-C8     111.6
C7-C8-C9     110.7
C8-C9-O10    127.1
C8-C9-Br11   112.3
O10-C9-Br11  120.6